Isomers (computed, isolated molecules, 298.15 K)

**C10H13N2O3PS (±0.7 kcal/mol)**

isomer	enthalpy above the lowest of these (kcal/mol)
CSC[P@](C[N+](=O)[O-])/C(=N/O)c1ccccc1	55.1
CSc1ccc(C(N)=O)c([P@](C)C[N+](=O)[O-])c1	0.0

**C4H5BF3NO3 (±0.2 kcal/mol)**

isomer	enthalpy above the lowest of these (kcal/mol)
O=C(CB(O)O)/N=C\C(F)(F)F	1.1
O=C(CB(O)O)/N=C/C(F)(F)F	0.0

**C6H12OS (±0.4 kcal/mol)**

isomer	enthalpy above the lowest of these (kcal/mol)
CS[C@H](C)CCC=O	6.3
CSC[C@H](C)C(C)=O	0.7
CS[C@H](C)CC(C)=O	0.0

**C15H19N3O4 (±0.3 kcal/mol)**

isomer	enthalpy above the lowest of these (kcal/mol)
C#COC(=O)N1CCC[C@H]1NC[C@@H](O)c1cccc(NO)c1	2.6
C#COC(=O)N1CCC[C@H]1NC[C@H](O)c1cccc(NO)c1	0.0